Proton affinities, computed (isolated molecules, 298.15 K, ±0.02 eV)

CC(=O)Nc1ccc2ccccc2c1

ion formed: atom; proton affinity (eV)
CC(=[OH+])Nc1ccc2ccccc2c1: O; 9.251

CC(=O)NCC(C)C[N+](=O)[O-]

CC(=[OH+])NCC(C)C[N+](=O)[O-]: O; 9.332